Calculated geometry (isolated molecules, Å, at the energy minimum)

13
C4H7ClO
C 0.3867 0.5873 1.3328
C -0.5639 0.0385 0.2963
H -1.1888 1.3615 -1.2555
O -0.8328 -0.4470 -2.0600
Cl 1.9030 -1.2399 -0.1769
H 0.2797 -1.6311 1.5037
C 0.5344 -0.8168 0.8459
H -1.5583 -0.2347 0.6222
H -0.1641 -1.1349 -2.0081
H 1.1207 1.2981 0.9820
H 0.0428 0.7360 2.3446
C -0.4808 0.5471 -1.1156
H 0.5214 0.9359 -1.3114
SMILES: OC[C@@H]1C[C@@H]1Cl